## Enthalpies of isomers of C10H13F3, computed (isolated molecules, 298.15 K, ±1 kJ/mol)

isomer	relative enthalpy (kJ/mol)
C#C[C@@H]1CCCC[C@@H](C(F)(F)F)C1	0.0
C#C[C@@H]1CCCC[C@H](C(F)(F)F)C1	1.8